**Conformers (computed, isolated molecules, atoms numbered as in the SMILES, hydrogens last, from a machine-learned potential, ±0.1 kcal/mol)**

**O=C(Nc1nncc2ccoc12)c1nnon1**

conformer: shape | ΔE (kcal/mol)
1: O1-C2-N3-C4 5°; C2-N3-C4-N5 138°; O1-C2-C13-N14 -175° | 0.00
2: O1-C2-N3-C4 174°; C2-N3-C4-N5 147°; O1-C2-C13-N14 -43° | 2.98
3: O1-C2-N3-C4 -160°; C2-N3-C4-N5 19°; O1-C2-C13-N14 -135° | 3.11
4: O1-C2-N3-C4 0°; C2-N3-C4-N5 0°; O1-C2-C13-N14 0° | 4.43

**O=C(Nc1nncc2cn[nH]c12)c1ncco1**

1: O1-C2-N3-C4 0°; C2-N3-C4-N5 180°; O1-C2-C13-N14 180°; hydrogen bond N11-H···O1 1.92 Å | 0.00
2: O1-C2-N3-C4 0°; C2-N3-C4-N5 179°; O1-C2-C13-N14 1°; hydrogen bond N11-H···O1 1.92 Å | 3.13

**O=C(Nc1nncc2nc[nH]c12)N(O)c1ccccn1**

1: O1-C2-N3-C4 0°; C2-N3-C4-N5 180°; O1-C2-N13-O14 0°; C2-N13-O14-H25 0°; C2-N13-C15-C16 179°; hydrogen bond N3-H···N20 1.85 Å; hydrogen bond N11-H···O1 1.90 Å; hydrogen bond O14-H···O1 1.82 Å | 0.00
2: O1-C2-N3-C4 0°; C2-N3-C4-N5 180°; O1-C2-N13-O14 180°; C2-N13-O14-H25 -179°; C2-N13-C15-C16 -1°; hydrogen bond N11-H···O1 1.89 Å; hydrogen bond O14-H···N20 1.79 Å | 0.90

**O=C(Nc1nnccc1F)c1csc(/C=N\O)n1**

1: O1-C2-N3-C4 8°; C2-N3-C4-N5 130°; O1-C2-C11-C12 4°; S13-C14-C15-N16 1°; C15-N16-O17-H24 180° | 0.00
2: O1-C2-N3-C4 0°; C2-N3-C4-N5 0°; O1-C2-C11-C12 0°; S13-C14-C15-N16 0°; C15-N16-O17-H24 -180°; hydrogen bond N3-H···N18 2.17 Å | 3.28
3: O1-C2-N3-C4 -170°; C2-N3-C4-N5 -141°; O1-C2-C11-C12 20°; S13-C14-C15-N16 1°; C15-N16-O17-H24 -180° | 4.99
4: O1-C2-N3-C4 154°; C2-N3-C4-N5 -27°; O1-C2-C11-C12 -27°; S13-C14-C15-N16 -1°; C15-N16-O17-H24 -180° | 5.46

**O=C(Nc1nnco1)[C@]12CCC[C@@]13CCC[C@H]3CN2**

1: O1-C2-N3-C4 -1°; C2-N3-C4-N5 -176°; O1-C2-C9-C10 61°; hydrogen bond N3-H···N19 1.97 Å | 0.00
2: O1-C2-N3-C4 -1°; C2-N3-C4-N5 2°; O1-C2-C9-C10 64°; hydrogen bond N3-H···N19 1.97 Å | 2.01
3: O1-C2-N3-C4 1°; C2-N3-C4-N5 -8°; O1-C2-C9-C10 79°; hydrogen bond N3-H···N19 2.04 Å | 2.24
4: O1-C2-N3-C4 -4°; C2-N3-C4-N5 -157°; O1-C2-C9-C10 124° | 3.87

**O=C(Nc1nnco1)[C@]12CCC[C@@]13CCC[C@@H]3CN2**

1: O1-C2-N3-C4 6°; C2-N3-C4-N5 137°; O1-C2-C9-C10 91° | 0.00
2: O1-C2-N3-C4 157°; C2-N3-C4-N5 -11°; O1-C2-C9-C10 126°; hydrogen bond N19-H···N5 2.22 Å | 1.18
3: O1-C2-N3-C4 0°; C2-N3-C4-N5 -19°; O1-C2-C9-C10 87° | 2.24